# Heats of reaction (calculated, isolated molecules, 298.15 K, from a machine-learned potential, ±0.6 kcal/mol)

{"reaction": "Sc1c[nH]nn1 + nitric acid (O[N+](=O)[O-]) -> O=[N+]([O-])c1[nH]nnc1S + water (O)", "reaction_enthalpy_kcal_per_mol": -24.1, "gibbs_energy_of_reaction_kcal_per_mol": -21.9}
{"reaction": "Sc1c[nH]nn1 + chlorine (ClCl) -> Sc1nn[nH]c1Cl + hydrogen chloride (Cl)", "reaction_enthalpy_kcal_per_mol": -24.3, "gibbs_energy_of_reaction_kcal_per_mol": -23.8}